Geometry and vibrations (calculated, isolated molecules, Å, at the energy minimum)

OC(O)(Cc1ccccc1)c1ccc(F)cc1, C14H13FO2

Vibrational wavenumbers, cm⁻¹: 31, 35, 49, 73, 102, 176, 206, 249, 284, 299, 348, 378, 382, 412, 415, 425, 436, 485, 498, 521, 564, 589, 616, 629, 643, 712, 734, 736, 789, 834, 836, 839, 863, 864, 916, 937, 958, 971, 988, 990, 1007, 1019, 1035, 1051, 1067, 1100, 1110, 1119, 1174, 1176, 1201, 1214, 1232, 1247, 1264, 1313, 1320, 1333, 1337, 1354, 1366, 1428, 1443, 1478, 1488, 1533, 1552, 1631, 1644, 1653, 1659, 3063, 3117, 3172, 3183, 3192, 3197, 3200, 3209, 3210, 3216, 3226, 3774, 3811
Zero-point energy: 6.505 eV
Entropy at 298.15 K (vibrations below 60 cm^-1 counted as 60): 501.2 J/(mol K)
Rotational constants (GHz): 1.594, 0.202, 0.193

30
C14H13FO2
H 4.6104 0.1531 -1.8732
C -2.4055 0.1662 1.5283
C -1.3371 -0.6653 1.2002
C -2.6955 -2.5995 1.7217
C 3.6340 0.6168 -1.8747
C 1.2663 0.4954 -1.3922
C 3.4816 1.9149 -2.3542
F -4.8979 -2.2703 2.4628
H -0.6628 -2.6943 1.0515
C 0.0774 -0.2326 -0.8302
O 0.0340 1.2409 1.1032
C -1.4928 -2.0473 1.2978
H -2.8319 -3.6672 1.8072
C 2.2235 2.5036 -2.3567
H -0.8425 0.1677 -1.2551
C -3.7337 -1.7453 2.0459
H 0.1425 2.2523 -1.8891
H -2.2848 1.2362 1.4590
C 1.1241 1.7955 -1.8793
H 1.0476 -0.7134 2.1741
C -0.0243 -0.1004 0.6977
C -3.6141 -0.3713 1.9586
H -4.4497 0.2576 2.2271
H 0.1228 -1.2959 -1.0653
C 2.5359 -0.0862 -1.3954
H 4.3371 2.4608 -2.7253
O 1.0735 -0.8195 1.2184
H 2.0939 3.5084 -2.7330
H 0.8092 1.6279 0.6807
H 2.6585 -1.0888 -1.0104

C=CC[C@H](C=O)/C=C/Cl, C7H9ClO

Vibrational wavenumbers, cm⁻¹: 48, 76, 83, 96, 143, 201, 217, 280, 323, 371, 442, 473, 624, 705, 812, 838, 863, 915, 941, 960, 965, 996, 1033, 1103, 1120, 1157, 1208, 1254, 1301, 1315, 1319, 1338, 1367, 1416, 1457, 1484, 1669, 1693, 1779, 2931, 3032, 3044, 3095, 3141, 3168, 3172, 3207, 3236
Zero-point energy: 3.869 eV
Entropy at 298.15 K (vibrations below 60 cm^-1 counted as 60): 426.1 J/(mol K)
Rotational constants (GHz): 2.404, 0.570, 0.483

18
C7H9ClO
H -0.4824 2.3513 -3.1367
H -1.6441 0.6151 -1.8898
H -1.4550 0.8949 0.6122
C 0.0726 -0.5331 0.1576
H 2.5386 -1.3385 1.1113
Cl 2.2978 -1.4891 3.4677
H -0.1874 -0.6518 2.3604
C -0.5458 0.8594 0.0087
C 0.5349 -0.7914 1.5646
O -2.0848 -1.4807 -0.3638
H 0.1532 1.5926 0.4127
H 0.5492 2.7432 -1.6549
C 1.7705 -1.1859 1.8548
C -0.8629 1.1966 -1.4156
H -0.4513 -2.6479 -0.2681
H 0.9297 -0.6377 -0.5151
C -0.9015 -1.6413 -0.1994
C -0.2314 2.1444 -2.1066

COCc1ccnc(OC(F)(F)F)n1, C7H7F3N2O2

Vibrational wavenumbers, cm⁻¹: 42, 51, 78, 88, 88, 168, 190, 222, 233, 297, 345, 366, 428, 446, 460, 543, 612, 633, 638, 678, 735, 801, 802, 860, 912, 994, 1013, 1016, 1042, 1051, 1114, 1171, 1189, 1222, 1243, 1249, 1254, 1260, 1280, 1305, 1347, 1395, 1440, 1481, 1500, 1502, 1505, 1520, 1619, 1642, 2991, 3005, 3026, 3065, 3150, 3188, 3249
Zero-point energy: 4.014 eV
Entropy at 298.15 K (vibrations below 60 cm^-1 counted as 60): 472.3 J/(mol K)
Rotational constants (GHz): 1.310, 0.372, 0.306

21
C7H7F3N2O2
H 2.7401 -2.9444 0.3093
O -2.8331 1.4389 -0.8408
N -1.7582 1.9041 1.0606
H 3.6421 -1.6583 -0.5249
C -1.7439 1.1849 -0.0497
C 3.1868 -1.9532 0.4245
C -0.7187 1.6911 1.8666
H -0.7052 2.2658 2.7831
C 1.1870 -0.8952 -0.1005
H 1.1336 0.6259 2.2277
H 0.6785 -1.8552 -0.2499
F -3.0914 -0.5207 -1.8874
N -0.8538 0.3046 -0.4542
C 0.1814 0.1085 0.3719
H 3.9512 -1.9903 1.1940
C 0.2969 0.7920 1.5705
O 2.2224 -1.0091 0.8377
F -1.9955 1.0451 -2.8769
C -2.9821 0.7926 -2.0288
F -4.1064 1.2465 -2.5557
H 1.5682 -0.5738 -1.0770